Reaction enthalpies from bond strengths, calculated (gas phase, 298.15 K, bond dissociation enthalpies in kcal/mol, from a machine-learned potential, ±0.6 kcal/mol)

O=CC=CC(O)Oc1ccccc1 + hydrogen sulfide (S) -> O=CS + C=CC(O)Oc1ccccc1
Broken: C-C in O=CC=CC(O)Oc1ccccc1 97.3, S-H in hydrogen sulfide (S) 90.9
Formed: C-S in O=CS 73.9, C-H in C=CC(O)Oc1ccccc1 111.9
ΔH = 188.2 - 185.8 = 2.4 kcal/mol